# Calculated heats of reaction (gas phase, 298.15 K, ±3 kJ/mol)

reaction: heat of reaction (kJ/mol); ΔG (kJ/mol)
- NC1CCNC(Cl)C1 + hydrogen chloride (Cl) → NC1CCNCC1 + chlorine (ClCl): 147.3; 144.6
- NC1(Cl)CCNCC1 + hydrogen chloride (Cl) → NC1CCNCC1 + chlorine (ClCl): 157.5; 153.3
- NCC1CCN(Br)C(Cl)C1 + hydrogen chloride (Cl) → NCC1CCN(Br)CC1 + chlorine (ClCl): 139.0; 135.9
- NC(Cl)C1CCN(Br)CC1 + hydrogen chloride (Cl) → NCC1CCN(Br)CC1 + chlorine (ClCl): 150.3; 147.1
- CC1CCN(Br)CC1 + methylamine (CN) → NCC1CCN(Br)CC1 + methane (C): -18.2; -10.4
- NC(Cl)C1CCN(C(=O)O)CC1 + hydrogen chloride (Cl) → NCC1CCN(C(=O)O)CC1 + chlorine (ClCl): 132.0; 127.9
- COC(=O)N1CCC(CN)CC1 + water (O) → NCC1CCN(C(=O)O)CC1 + methanol (CO): 16.1; 10.9
- CC1CCN(C(=O)O)CC1 + methylamine (CN) → NCC1CCN(C(=O)O)CC1 + methane (C): -18.1; -10.3
- NCC1CCN(C(=O)O)C(Cl)C1 + hydrogen chloride (Cl) → NCC1CCN(C(=O)O)CC1 + chlorine (ClCl): 136.2; 133.3
- CC1CCN(C(F)(F)F)CC1 + methylamine (CN) → NCC1CCN(C(F)(F)F)CC1 + methane (C): -18.2; -10.2
- NCC1CCN(C(F)(F)F)C(Cl)C1 + hydrogen chloride (Cl) → NCC1CCN(C(F)(F)F)CC1 + chlorine (ClCl): 134.9; 131.7
- NCC1(Cl)CCN(C(F)(F)F)CC1 + hydrogen chloride (Cl) → NCC1CCN(C(F)(F)F)CC1 + chlorine (ClCl): 142.4; 137.4
- NC(Cl)C1CCN(C2CC2)CC1 + hydrogen chloride (Cl) → NCC1CCN(C2CC2)CC1 + chlorine (ClCl): 150.3; 146.0
- NCC1CCN(C2CC2)CC1Cl + hydrogen chloride (Cl) → NCC1CCN(C2CC2)CC1 + chlorine (ClCl): 133.8; 130.9
- CCCN1CCC(CN)CC1 → NCC1CCN(C2CC2)CC1 + hydrogen ([H][H]): 142.9; 110.4
- CC1CCN(C2CC2)CC1 + methylamine (CN) → NCC1CCN(C2CC2)CC1 + methane (C): -17.6; -10.0
- NCC1CCN(C(=O)O)CC1 + water (O) → NCC1CCN(C=O)CC1 + hydrogen peroxide (OO): 342.3; 336.8
- CC1CCN(C=O)CC1 + methylamine (CN) → NCC1CCN(C=O)CC1 + methane (C): -18.5; -10.4
- NCC1CCN(C=O)C(Cl)C1 + hydrogen chloride (Cl) → NCC1CCN(C=O)CC1 + chlorine (ClCl): 133.8; 131.3
- NCC1CCN(C=O)CC1Cl + hydrogen chloride (Cl) → NCC1CCN(C=O)CC1 + chlorine (ClCl): 131.7; 127.7
- NCC1(Cl)CCN(CO)CC1 + hydrogen chloride (Cl) → NCC1CCN(CO)CC1 + chlorine (ClCl): 144.1; 139.1
- CC1CCN(CO)CC1 + methylamine (CN) → NCC1CCN(CO)CC1 + methane (C): -18.1; -10.3
- NCC1CCN(CO)CC1Cl + hydrogen chloride (Cl) → NCC1CCN(CO)CC1 + chlorine (ClCl): 131.4; 129.3
- NCC1CCN(C=O)CC1 + hydrogen ([H][H]) → NCC1CCN(CO)CC1: -3.9; 32.2
- NCC1CCN(Cc2ccc(Cl)cc2)CC1 + hydrogen chloride (Cl) → NCC1CCN(Cc2ccccc2)CC1 + chlorine (ClCl): 124.2; 121.1
- CN1CCC(CN)CC1 + toluene (Cc1ccccc1) → NCC1CCN(Cc2ccccc2)CC1 + methane (C): -18.4; -5.5
- CC1CCN(Cc2ccccc2)CC1 + methylamine (CN) → NCC1CCN(Cc2ccccc2)CC1 + methane (C): -17.8; -9.3
- NCC1CCN(Cc2ccccc2Cl)CC1 + hydrogen chloride (Cl) → NCC1CCN(Cc2ccccc2)CC1 + chlorine (ClCl): 121.0; 117.4
- NC(Cl)C1CCN(Cl)CC1 + hydrogen chloride (Cl) → NCC1CCN(Cl)CC1 + chlorine (ClCl): 143.7; 139.5
- CC1CCN(Cl)CC1 + methylamine (CN) → NCC1CCN(Cl)CC1 + methane (C): -24.4; -17.1
- NCC1CCN(Cl)CC1Cl + hydrogen chloride (Cl) → NCC1CCN(Cl)CC1 + chlorine (ClCl): 128.3; 125.5
- NCC1CCN(N)CC1Cl + hydrogen chloride (Cl) → NCC1CCN(N)CC1 + chlorine (ClCl): 119.7; 117.2
- NCC1CCN(N)C(Cl)C1 + hydrogen chloride (Cl) → NCC1CCN(N)CC1 + chlorine (ClCl): 153.5; 150.7
- CC1CCN(N)CC1 + methylamine (CN) → NCC1CCN(N)CC1 + methane (C): -17.5; -9.6
- CC1CCN(O)CC1 + methylamine (CN) → NCC1CCN(O)CC1 + methane (C): -17.3; -9.4
- NCC1(Cl)CCN(O)CC1 + hydrogen chloride (Cl) → NCC1CCN(O)CC1 + chlorine (ClCl): 143.3; 138.4
- NC(Cl)C1CCN(O)CC1 + hydrogen chloride (Cl) → NCC1CCN(O)CC1 + chlorine (ClCl): 150.5; 147.0
- NCC1CCN(S)CC1Cl + hydrogen chloride (Cl) → NCC1CCN(S)CC1 + chlorine (ClCl): 130.5; 127.6
- CC1CCN(S)CC1 + methylamine (CN) → NCC1CCN(S)CC1 + methane (C): -37.7; -28.9
- NCC1CCN(S)C(Cl)C1 + hydrogen chloride (Cl) → NCC1CCN(S)CC1 + chlorine (ClCl): 146.6; 143.6